## Geometry (calculated, gas phase, Å, at the energy minimum)

### O/N=C\c1ccc(COC2COC2)c2nnsc12, C11H11N3O3S

Rotational constants (GHz): 0.591, 0.255, 0.220

29
C11H11N3O3S
H -3.082 3.813 0.599
C 0.486 -1.702 0.889
O 2.004 -3.637 -2.548
C -2.530 3.147 -0.061
N -0.059 -0.050 2.444
H -1.337 2.356 1.626
S -0.255 -2.523 2.192
C 0.503 -0.338 1.214
H 1.962 0.853 -1.565
H -1.617 0.761 -0.964
C 0.974 2.094 0.642
C 0.933 -3.618 -0.583
N -0.493 -1.067 3.065
C 1.032 0.621 0.333
C 1.549 0.148 -0.857
C 1.012 -2.177 -0.333
H 0.432 -4.211 0.174
O -3.256 1.930 -0.335
O -0.123 2.729 0.003
H -2.316 0.308 0.625
C -1.369 2.359 0.535
H -2.243 3.665 -0.977
H 2.242 -4.331 -3.168
N 1.349 -4.351 -1.549
H 0.922 2.248 1.722
C 1.545 -1.216 -1.189
C -2.088 1.131 -0.051
H 1.960 -1.527 -2.132
H 1.863 2.584 0.252

### C/N=C(/CF)SC, C4H8FNS

Rotational constants (GHz): 2.723, 1.856, 1.188

15
C4H8FNS
H 1.430 -1.139 1.858
S 1.070 0.658 0.277
F -1.664 -0.340 1.680
C -1.201 -1.014 0.558
N -0.843 0.102 -1.507
H -0.542 0.995 -3.360
H 0.955 0.603 -2.490
H -0.603 -1.856 0.905
H -0.025 1.981 -1.981
C -0.410 -0.093 -0.327
H -2.056 -1.365 -0.013
C -0.071 0.965 -2.382
H 2.205 0.385 2.298
C 1.291 -0.063 1.916
H 0.463 0.182 2.570